Bond lengths and angles of FC(F)(F)c1ccc([C@@H]2CC[C@@H]([C@@H]3CO3)C2)cc1, computed (isolated molecules, atoms numbered as in the SMILES, hydrogens last)

bond: length (Å)
F1-C2: 1.338
C2-F3: 1.337
C2-F4: 1.343
C2-C5: 1.498
C5:C6: 1.388
C6:C7: 1.391
C7:C8: 1.393
C8-C9: 1.504
C9-C10: 1.537
C10-C11: 1.522
C11-C12: 1.533
C12-C13: 1.503
C13-C14: 1.460
C14-O15: 1.432
C12-C16: 1.541
C8:C17: 1.398
C17:C18: 1.386
C18:C5: 1.392
C16-C9: 1.552
O15-C13: 1.430
C6-H19: 1.080
C7-H20: 1.082
C9-H21: 1.092
C10-H22: 1.089
C10-H23: 1.093
C11-H24: 1.090
C11-H25: 1.093
C12-H26: 1.095
C13-H27: 1.086
C14-H28: 1.083
C14-H29: 1.082
C16-H30: 1.089
C16-H31: 1.089
C17-H32: 1.082
C18-H33: 1.080

angle: value (degrees)
F1-C2-F3: 107.3
F1-C2-F4: 106.6
F1-C2-C5: 112.0
F3-C2-F4: 106.7
F3-C2-C5: 112.1
F4-C2-C5: 111.7
C2-C5-C6: 120.1
C2-C5-C18: 119.7
C6-C5-C18: 120.1
C5-C6-C7: 119.6
C6-C7-C8: 121.2
C7-C8-C9: 120.9
C7-C8-C17: 118.3
C9-C8-C17: 120.8